# Conformers of O/N=C\c1ccns1, computed (gas phase, atoms numbered as in the SMILES, hydrogens last, from a machine-learned potential, ±0.4 kJ/mol)

{"conformer": "1", "shape": "H9-O1-N2-C3 180°; N2-C3-C4-C5 180°", "delta_e_kj_per_mol": 0.00}
{"conformer": "2", "shape": "H9-O1-N2-C3 -180°; N2-C3-C4-C5 -1°", "delta_e_kj_per_mol": 8.88}